## Computed bond strengths (isolated molecules, 298.15 K, machine-learned potential, ±2 kJ/mol)

### CC(=O)Nc1ccc(CN)nn1

bond: radicals formed | bond dissociation enthalpy (kJ/mol)
C-H: CC(=O)Nc1[c]cc(CN)nn1 + hydrogen atom, [H] | 471.4
C-H: CC(=O)Nc1c[c]c(CN)nn1 + hydrogen atom, [H] | 468.3
C-N: CC([NH])=O + NCc1cc[c]nn1 | 467.7
N-H: CC(=O)[N]c1ccc(CN)nn1 + hydrogen atom, [H] | 442.0
N-H: CC(=O)Nc1ccc(C[NH])nn1 + hydrogen atom, [H] | 417.4
C-H: [CH2]C(=O)Nc1ccc(CN)nn1 + hydrogen atom, [H] | 409.9
C-C: CC(=O)Nc1cc[c]nn1 + [CH2]N | 396.8
C-C: methyl radical, [CH3] + NCc1ccc(N[C]=O)nn1 | 372.8
C-N: acetyl radical, C[C]=O + [NH]c1ccc(CN)nn1 | 367.6
C-H: CC(=O)Nc1ccc([CH]N)nn1 + hydrogen atom, [H] | 339.5
C-N: [CH2]c1ccc(NC(C)=O)nn1 + amino radical, [NH2] | 314.2

### C#CC1CC(C(N)=O)CCC1=O

C-H: [C]#CC1CC(C(N)=O)CCC1=O + hydrogen atom, [H] | 556.7
C-C: [C]#C + NC(=O)C1C[CH]C(=O)CC1 | 490.1
N-H: C#CC1CC(C([NH])=O)CCC1=O + hydrogen atom, [H] | 472.2
C-H: C#CC1[CH]C(C(N)=O)CCC1=O + hydrogen atom, [H] | 417.1
C-H: C#CC1CC(C(N)=O)[CH]CC1=O + hydrogen atom, [H] | 416.0
C-N: C#CC1CC([C]=O)CCC1=O + amino radical, [NH2] | 414.5
C-H: C#CC1C[C](C(N)=O)CCC1=O + hydrogen atom, [H] | 394.7
C-H: C#CC1CC(C(N)=O)C[CH]C1=O + hydrogen atom, [H] | 382.3
C-C: C#CC1C[CH]CCC1=O + N[C]=O | 362.2
C-H: C#C[C]1CC(C(N)=O)CCC1=O + hydrogen atom, [H] | 348.1